Calculated conformers (gas phase, atoms numbered as in the SMILES, hydrogens last, machine-learned potential, ±0.4 kJ/mol)

**CC(=O)c1c(OC(C)(C)C)ccnc1S(C)(=O)=O**

| conformer | shape | relative energy (kJ/mol) |
| --- | --- | --- |
| 1 | C1-C2-C4-C5 -79°; C4-C5-O6-C7 -113°; C5-O6-C7-C8 -79°; N13-C14-S15-C16 -96° | 0.0 |
| 2 | C1-C2-C4-C5 -100°; C4-C5-O6-C7 -118°; C5-O6-C7-C8 -92°; N13-C14-S15-C16 -43° | 0.3 |
| 3 | C1-C2-C4-C5 -79°; C4-C5-O6-C7 -168°; C5-O6-C7-C8 172°; N13-C14-S15-C16 -94° | 1.1 |
| 4 | C1-C2-C4-C5 -79°; C4-C5-O6-C7 -115°; C5-O6-C7-C8 -83°; N13-C14-S15-C16 -94° | 4.2 |

**ONc1ncnc(/N=N/[C@]23CCCCCC[C@H]2NCC3)n1**

| conformer | shape | relative energy (kJ/mol) |
| --- | --- | --- |
| 1 | H22-O1-N2-C3 -12°; O1-N2-C3-N4 16°; N6-C7-N8-N9 -115°; N8-N9-C10-C11 -96°; hydrogen bond O1-H···N4 1.99 Å | 0.0 |
| 2 | H22-O1-N2-C3 11°; O1-N2-C3-N4 -15°; N6-C7-N8-N9 -62°; N8-N9-C10-C11 -143°; hydrogen bond O1-H···N4 1.98 Å | 0.9 |
| 3 | H22-O1-N2-C3 -12°; O1-N2-C3-N4 -167°; N6-C7-N8-N9 -108°; N8-N9-C10-C11 -96°; hydrogen bond O1-H···N21 1.99 Å | 1.3 |
| 4 | H22-O1-N2-C3 -13°; O1-N2-C3-N4 -167°; N6-C7-N8-N9 -109°; N8-N9-C10-C11 -143°; hydrogen bond O1-H···N21 1.99 Å | 1.6 |
| 5 | H22-O1-N2-C3 -12°; O1-N2-C3-N4 -167°; N6-C7-N8-N9 -122°; N8-N9-C10-C11 -34°; hydrogen bond O1-H···N21 1.98 Å | 6.0 |

**ONc1ncnc(/N=N/[C@]23CCCCCC[C@@H]2NCC3)n1**

| conformer | shape | relative energy (kJ/mol) |
| --- | --- | --- |
| 1 | H22-O1-N2-C3 -10°; O1-N2-C3-N4 -166°; N6-C7-N8-N9 -71°; N8-N9-C10-C11 -15°; hydrogen bond O1-H···N21 1.98 Å | 0.0 |
| 2 | H22-O1-N2-C3 12°; O1-N2-C3-N4 167°; N6-C7-N8-N9 -83°; N8-N9-C10-C11 -15°; hydrogen bond O1-H···N21 1.98 Å | 0.4 |
| 3 | H22-O1-N2-C3 -12°; O1-N2-C3-N4 16°; N6-C7-N8-N9 -119°; N8-N9-C10-C11 -71°; hydrogen bond O1-H···N4 1.98 Å | 5.1 |
| 4 | H22-O1-N2-C3 14°; O1-N2-C3-N4 167°; N6-C7-N8-N9 129°; N8-N9-C10-C11 -71°; hydrogen bond O1-H···N21 1.97 Å | 6.5 |
| 5 | H22-O1-N2-C3 8°; O1-N2-C3-N4 167°; N6-C7-N8-N9 -93°; N8-N9-C10-C11 -69°; hydrogen bond O1-H···N21 1.98 Å | 8.2 |

**C=CCS/C=C/C1CCC1**

| conformer | shape | relative energy (kJ/mol) |
| --- | --- | --- |
| 1 | C1-C2-C3-S4 -116°; C2-C3-S4-C5 64°; C3-S4-C5-C6 144°; C5-C6-C7-C8 131° | 0.0 |
| 2 | C1-C2-C3-S4 -116°; C2-C3-S4-C5 64°; C3-S4-C5-C6 143°; C5-C6-C7-C8 13° | 1.3 |
| 3 | C1-C2-C3-S4 -5°; C2-C3-S4-C5 -73°; C3-S4-C5-C6 -150°; C5-C6-C7-C8 -131° | 5.8 |
| 4 | C1-C2-C3-S4 -112°; C2-C3-S4-C5 -172°; C3-S4-C5-C6 143°; C5-C6-C7-C8 -123° | 7.1 |
| 5 | C1-C2-C3-S4 -120°; C2-C3-S4-C5 -76°; C3-S4-C5-C6 -169°; C5-C6-C7-C8 -131° | 8.6 |

**C=CCS/C=C\C1CCC1**

| conformer | shape | relative energy (kJ/mol) |
| --- | --- | --- |
| 1 | C1-C2-C3-S4 -117°; C2-C3-S4-C5 64°; C3-S4-C5-C6 153°; C5-C6-C7-C8 112° | 0.0 |
| 2 | C1-C2-C3-S4 -118°; C2-C3-S4-C5 65°; C3-S4-C5-C6 -168°; C5-C6-C7-C8 136° | 1.0 |
| 3 | C1-C2-C3-S4 -116°; C2-C3-S4-C5 64°; C3-S4-C5-C6 152°; C5-C6-C7-C8 -147° | 4.7 |
| 4 | C1-C2-C3-S4 -113°; C2-C3-S4-C5 -173°; C3-S4-C5-C6 160°; C5-C6-C7-C8 -141° | 6.8 |
| 5 | C1-C2-C3-S4 -118°; C2-C3-S4-C5 65°; C3-S4-C5-C6 -177°; C5-C6-C7-C8 -79° | 7.0 |

**N#C[C@H]1C[C@@H](C(=O)Nc2csnn2)CCN(/C=N/O)C1**

| conformer | shape | relative energy (kJ/mol) |
| --- | --- | --- |
| 1 | C4-C5-C6-O7 25°; C5-C6-N8-C9 -174°; C6-N8-C9-C10 -3°; C15-N16-C17-N18 0°; C17-N18-O19-H32 -178° | 0.0 |
| 2 | C4-C5-C6-O7 50°; C5-C6-N8-C9 -175°; C6-N8-C9-C10 -1°; C15-N16-C17-N18 -146°; C17-N18-O19-H32 180° | 8.6 |
| 3 | C4-C5-C6-O7 -150°; C5-C6-N8-C9 176°; C6-N8-C9-C10 2°; C15-N16-C17-N18 -154°; C17-N18-O19-H32 -179° | 9.6 |
| 4 | C4-C5-C6-O7 -141°; C5-C6-N8-C9 176°; C6-N8-C9-C10 1°; C15-N16-C17-N18 2°; C17-N18-O19-H32 176° | 10.2 |
| 5 | C4-C5-C6-O7 36°; C5-C6-N8-C9 -175°; C6-N8-C9-C10 -2°; C15-N16-C17-N18 -4°; C17-N18-O19-H32 -177° | 10.5 |